Computed positions (Å), relaxed positions (Å), forces (eV/Å, ±0.009) and work on the way back, half of force times distance (eV), a distorted molecule. Atoms in the order of the SMILES, hydrogens last

CC(=O)C[C@@](N)(O)CC#N

atom  x (Å)   y (Å)   z (Å)   x0 (Å)  y0 (Å)  z0 (Å)  Fx (eV/Å)  Fy (eV/Å)  Fz (eV/Å)  work (eV)
C1    0.400   -2.222  1.630   0.379   -2.235  1.611   -0.997     0.090      -1.008     0.019
C2    0.343   -0.746  1.283   0.379   -0.773  1.279   2.101      -1.084     1.240      0.050
O3    1.208   -0.033  1.784   1.196   -0.007  1.755   -0.810     0.388      -0.570     0.018
C4    -0.699  -0.305  0.329   -0.692  -0.301  0.322   0.544      0.912      0.195      0.003
C5    -0.393  1.009   -0.361  -0.395  1.035   -0.355  -0.718     0.772      -0.384     0.010
N6    -1.514  1.345   -1.246  -1.489  1.347   -1.227  1.651      0.051      -0.104     0.020
O7    -0.238  2.026   0.618   -0.235  2.061   0.609   -0.927     0.519      -0.995     0.012
C8    0.891   0.979   -1.208  0.893   0.976   -1.200  0.974      -0.552     0.785      0.005
C9    0.975   -0.168  -2.111  0.923   -0.166  -2.110  -0.423     1.914      1.319      0.014
N10   0.938   -1.101  -2.760  0.947   -1.107  -2.781  0.109      -1.896     -1.324     0.020
H11   -0.603  -2.571  1.880   -0.626  -2.564  1.874   -0.018     -0.119     0.023      0.000
H12   0.690   -2.759  0.713   0.678   -2.795  0.723   -0.008     0.077      0.302      0.000
H13   1.076   -2.440  2.431   1.069   -2.437  2.424   0.357      0.132      0.269      -0.002
H14   -1.580  -0.221  0.932   -1.612  -0.192  0.904   -0.826     0.287      0.234      0.014
H15   -0.878  -1.053  -0.387  -0.879  -1.068  -0.430  -0.221     -1.104     -0.917     0.028
H16   -1.339  2.266   -1.660  -1.339  2.255   -1.649  -0.076     -0.445     0.214      0.004
H17   -2.328  1.432   -0.689  -2.344  1.413   -0.689  -0.901     0.105      0.533      0.006
H18   0.423   1.734   1.225   0.417   1.741   1.247   0.882      -0.444     0.818      0.005
H19   0.971   1.903   -1.766  0.974   1.902   -1.769  0.020      0.163      -0.049     0.000
H20   1.767   0.903   -0.512  1.754   0.915   -0.538  -0.712     0.233      -0.580     0.014

Sum of the work: 0.239 eV. Energy above the relaxed shape: 0.239 eV